Bonds broken and formed (calculated, gas phase, 298.15 K, bond dissociation enthalpies in kcal/mol, from a machine-learned potential, ±0.5 kcal/mol)

C=Cc1ccc(O)cc1 + N (ammonia) -> NO (hydroxylamine) + C=Cc1ccccc1 (styrene); broken O-C in C=Cc1ccc(O)cc1 111.7, N-H in N (ammonia) 107.2; formed O-N in NO (hydroxylamine) 63.6, C-H in C=Cc1ccccc1 (styrene) 113.0; ΔH 218.9 - 176.6 = 42.3 kcal/mol

CP(C)C(Cl)Cl + C (methane) -> CC(Cl)P(C)C + Cl (hydrogen chloride); broken C-Cl in CP(C)C(Cl)Cl 75.4, C-H in C (methane) 104.7; formed C-C in CC(Cl)P(C)C 85.1, Cl-H in Cl (hydrogen chloride) 103.0; ΔH 180.1 - 188.1 = -8.0 kcal/mol